Calculated geometry and vibrations (isolated molecules, Å, at the energy minimum)

C[C@@H]1N[C@H](C(=O)[C@@H](O)c2ccnnc2)CC[C@@H](NN)O1, C12H19N5O3:

Frequencies (harmonic, cm-1): 15, 34, 41, 51, 95, 100, 126, 148, 168, 189, 198, 222, 229, 256, 266, 288, 315, 326, 365, 379, 388, 393, 451, 467, 485, 504, 527, 591, 617, 640, 648, 674, 688, 745, 772, 780, 817, 833, 854, 866, 878, 898, 944, 949, 960, 974, 1002, 1003, 1008, 1042, 1071, 1086, 1102, 1105, 1108, 1128, 1138, 1153, 1168, 1178, 1180, 1187, 1206, 1239, 1251, 1267, 1274, 1314, 1315, 1325, 1330, 1342, 1347, 1373, 1392, 1394, 1406, 1409, 1415, 1432, 1470, 1480, 1483, 1490, 1494, 1500, 1506, 1518, 1600, 1630, 1692, 1778, 2982, 3018, 3020, 3028, 3049, 3055, 3068, 3083, 3104, 3131, 3146, 3190, 3193, 3225, 3428, 3474, 3544, 3568, 3578
Zero-point energy: 857.5 kJ/mol
Entropy at 298.15 K (vibrations below 60 cm^-1 counted as 60): 582.7 J/(mol K)
Rotational constants (GHz): 0.756, 0.157, 0.151

39
C12H19N5O3
N -2.0344 0.0891 -3.3846
O -0.1647 0.6213 2.6582
H -0.0459 0.5800 -3.9020
O -0.6044 1.5824 -2.3034
H -1.0763 3.6991 -0.8720
H -0.2509 -3.7764 4.5207
C -0.6643 0.3640 -3.0213
C 1.3390 -1.1425 3.1760
H -0.2439 -0.6396 0.3873
N -2.5636 0.9288 -4.4036
H -2.8391 1.7939 -3.9600
C 1.0454 -0.5181 -1.3252
N -0.0462 1.3760 -0.0120
H -2.1379 -0.8681 -3.6912
H -0.7454 -1.5207 3.5095
N 2.8112 -2.9044 3.9003
H 1.8611 0.9149 2.9986
C 0.5366 0.0269 0.0029
C 1.1705 0.2101 2.5245
H 0.6809 2.0467 -0.2463
H -0.9054 -1.3345 -1.7300
H -1.8352 1.1670 -5.0731
C 0.2642 -1.8903 3.6010
H -2.2025 2.9377 0.2651
C 2.6053 -1.7089 3.3597
H -1.8255 0.7388 -0.8675
C -0.0974 -0.8455 -2.2818
H 3.4989 -1.1827 3.0522
C -1.1166 1.5616 -0.9781
H 0.2429 -1.5591 -3.0336
N 1.7674 -3.6318 4.3059
O 2.8034 0.0574 0.7893
C 0.5434 -3.1356 4.1637
C 1.6273 0.0869 1.0624
H -2.5990 3.0275 -1.4613
H 1.6094 -1.4275 -1.1147
H 1.7459 0.1874 -1.7734
C -1.7952 2.8900 -0.7421
H -0.3592 1.1982 1.9000

C[C@@H]1N[C@@H](C(C)(C)COC(F)(F)F)[C@@H](/C=N\O)CC[C@H]1NN, C13H25F3N4O2:

Frequencies (harmonic, cm-1): 10, 33, 38, 45, 49, 65, 81, 132, 137, 154, 161, 174, 195, 217, 226, 239, 250, 266, 269, 272, 284, 302, 310, 348, 354, 364, 388, 406, 420, 438, 441, 458, 477, 483, 527, 578, 593, 620, 626, 634, 651, 680, 705, 749, 791, 804, 821, 866, 884, 894, 900, 918, 934, 940, 950, 962, 968, 992, 1004, 1019, 1023, 1046, 1058, 1084, 1093, 1113, 1126, 1150, 1159, 1177, 1184, 1193, 1211, 1236, 1242, 1246, 1260, 1286, 1301, 1302, 1310, 1312, 1318, 1331, 1339, 1346, 1362, 1373, 1380, 1391, 1395, 1401, 1406, 1412, 1421, 1422, 1437, 1492, 1493, 1495, 1496, 1502, 1508, 1510, 1511, 1519, 1525, 1531, 1673, 1700, 3002, 3006, 3012, 3019, 3028, 3032, 3043, 3051, 3067, 3074, 3084, 3098, 3107, 3109, 3122, 3126, 3129, 3133, 3140, 3167, 3461, 3476, 3577, 3584, 3842
Zero-point energy: 1051.4 kJ/mol
Entropy at 298.15 K (vibrations below 60 cm^-1 counted as 60): 663.3 J/(mol K)
Rotational constants (GHz): 0.363, 0.165, 0.124

47
C13H25F3N4O2
C 0.4630 0.2832 1.6914
C -0.8073 -2.2813 -0.8960
H -1.8456 -1.9661 -0.7766
H 0.5735 1.8378 -2.1166
H 1.4953 0.4773 -0.6829
C -0.5676 2.5471 -0.4871
C 1.9564 0.2233 1.8245
H 0.9887 4.8767 -0.9440
N 2.6166 0.1696 2.9167
H 2.3843 0.0711 4.7583
C -1.3589 0.9422 -2.2458
H -1.1362 -0.0918 0.3601
H 0.5180 4.7804 -2.5082
H 0.4264 2.1007 2.8088
C -0.0067 1.7359 1.8769
H -1.0527 0.2527 -3.0304
N -0.6789 3.7651 -1.2956
N 0.6174 4.2539 -1.6528
H 1.9172 -1.9290 -0.7217
H 0.0239 -2.3695 2.4443
H -1.1832 4.4647 -0.7626
C 1.4478 -2.3858 0.1499
H -0.7428 -3.5777 1.4212
F -0.8164 -3.7807 -3.2426
F -1.3033 -5.5239 -2.0738
C -0.1574 1.4024 -1.4346
O -0.7814 -3.7197 -1.0167
N 0.5203 0.2623 -0.8193
H -1.5874 2.3594 -0.1304
H -1.0918 1.7250 2.0188
H 2.0508 -2.1725 1.0309
H 0.1782 3.7210 1.1289
H -1.5885 -2.0709 1.7817
C 0.3266 2.7067 0.7448
C -0.6097 -2.5075 1.5696
H 0.0500 -0.2739 2.5304
C 0.0159 -1.8820 0.3234
H 1.4454 -3.4646 0.0050
O 1.7606 0.1493 4.0334
H -2.0888 0.4347 -1.6116
H 2.6062 0.2489 0.9580
H 1.3807 2.6361 0.4658
H -1.8491 1.8020 -2.6989
C -1.3803 -4.2034 -2.1034
H -0.3878 -1.8360 -1.7946
C -0.0657 -0.3290 0.3796
F -2.6757 -3.8645 -2.1763

C[C@@H]1N[C@@H](C(C)(C)COC(F)(F)F)[C@H](/C=N/O)CC[C@@H]1NN, C13H25F3N4O2:

Frequencies (harmonic, cm-1): 20, 27, 32, 46, 61, 82, 106, 133, 140, 149, 154, 178, 201, 213, 215, 230, 249, 263, 265, 270, 290, 294, 308, 313, 334, 359, 386, 391, 394, 423, 438, 442, 478, 490, 513, 532, 559, 601, 620, 625, 629, 639, 691, 736, 793, 814, 823, 866, 896, 911, 919, 944, 949, 957, 958, 971, 976, 997, 1010, 1014, 1031, 1050, 1067, 1080, 1100, 1107, 1142, 1154, 1171, 1181, 1184, 1212, 1218, 1227, 1241, 1254, 1260, 1274, 1292, 1297, 1307, 1312, 1320, 1329, 1344, 1353, 1365, 1368, 1382, 1394, 1403, 1406, 1421, 1422, 1428, 1440, 1444, 1492, 1494, 1496, 1498, 1506, 1507, 1509, 1515, 1517, 1520, 1529, 1671, 1700, 2907, 2983, 3022, 3033, 3038, 3050, 3055, 3059, 3064, 3074, 3090, 3100, 3104, 3105, 3112, 3115, 3128, 3135, 3137, 3140, 3448, 3465, 3531, 3582, 3845
Zero-point energy: 1050.2 kJ/mol
Entropy at 298.15 K (vibrations below 60 cm^-1 counted as 60): 662.8 J/(mol K)
Rotational constants (GHz): 0.311, 0.190, 0.147

47
C13H25F3N4O2
H 1.3167 0.5194 3.1220
H 0.7897 -2.4637 -1.9489
F -0.6447 -5.0630 1.2083
N 0.5438 2.9508 2.5794
H 0.7554 -0.9554 2.3219
H 1.6936 2.0926 0.2652
H -1.8067 0.6505 0.3737
H -0.4286 0.5355 -2.4286
N 0.3888 4.3704 2.5020
C 0.7143 2.5668 0.1747
H 1.1510 4.7906 3.0137
C -0.2213 -2.1920 -2.2491
C -2.3991 -1.1761 -1.5613
O 3.2704 0.1155 -3.3391
H 1.7622 0.2143 1.4586
C -0.2442 -0.3860 -0.4555
H -0.7253 -3.0954 -2.5964
C -0.0961 2.3083 1.4350
H 3.3527 0.0109 -4.2891
H 0.8960 3.6402 0.1376
H 0.6694 -0.8106 -0.0409
C 0.1754 0.6670 -1.5294
H 0.3495 2.7404 -1.9394
F -0.5000 -3.4073 2.5653
N 1.8864 0.2973 -3.1730
H -2.8978 -2.0214 -2.0367
H -3.0249 -0.8445 -0.7321
C 1.5964 0.4354 -1.9418
H -0.9988 0.7906 2.6109
H -1.0972 2.7431 1.2690
C -1.0045 -1.5847 -1.0852
C 0.9566 0.1057 2.1832
H -0.4799 4.6671 2.9342
C -0.3144 0.8241 1.7543
H -1.7660 -2.2429 0.8216
O 0.0771 -3.1039 0.4358
N -1.0097 0.1087 0.6804
H 2.3848 0.3961 -1.1909
H 0.1176 2.5993 3.4309
C -0.0018 2.1329 -1.1039
H -1.7478 -3.5044 -0.4495
H -0.1488 -1.5049 -3.0894
F 1.2922 -4.2921 1.7614
C -1.2168 -2.6528 -0.0224
H -2.3447 -0.3745 -2.2975
C 0.0493 -3.9462 1.4667
H -1.0700 2.3479 -1.0058

C[C@@H]1N[C@H](C(C)(C)COC(F)(F)F)[C@@H](/C=N/O)CC[C@@H]1NN, C13H25F3N4O2:

Frequencies (harmonic, cm-1): 14, 21, 30, 45, 61, 76, 98, 133, 136, 140, 160, 180, 200, 209, 219, 224, 246, 260, 262, 273, 284, 296, 303, 333, 351, 365, 367, 389, 395, 397, 438, 446, 461, 488, 524, 532, 581, 591, 626, 627, 636, 660, 690, 755, 800, 822, 828, 861, 896, 909, 927, 943, 949, 954, 958, 964, 974, 978, 1001, 1021, 1045, 1058, 1068, 1079, 1106, 1115, 1140, 1148, 1164, 1175, 1178, 1184, 1220, 1236, 1249, 1255, 1258, 1274, 1292, 1294, 1308, 1312, 1317, 1326, 1334, 1338, 1360, 1369, 1386, 1395, 1402, 1405, 1416, 1418, 1424, 1439, 1444, 1477, 1490, 1494, 1497, 1499, 1501, 1503, 1508, 1516, 1521, 1526, 1672, 1699, 2982, 3022, 3026, 3033, 3036, 3040, 3044, 3047, 3059, 3064, 3070, 3084, 3101, 3105, 3110, 3117, 3128, 3133, 3133, 3136, 3450, 3470, 3523, 3576, 3842
Zero-point energy: 1049.5 kJ/mol
Entropy at 298.15 K (vibrations below 60 cm^-1 counted as 60): 664.4 J/(mol K)
Rotational constants (GHz): 0.287, 0.210, 0.148

47
C13H25F3N4O2
H 2.7069 0.0027 0.5096
C 0.6254 -2.0330 2.3374
H -1.5773 -1.0636 -1.8880
N -0.5943 1.9688 -4.1290
C -1.1849 1.5800 -1.8450
H 2.3673 -3.0330 0.5204
C 2.3461 -0.5030 1.4022
N -2.7540 -1.9744 1.9868
C 1.2444 2.3405 -1.7254
H 1.4477 -2.5739 2.8087
N 0.5982 0.2195 -0.7410
H 2.0943 2.4077 -1.0485
C -2.1852 -0.9678 1.4559
H -2.4594 1.2737 -0.1460
C -2.3037 0.8244 -1.1295
H 0.2421 -1.3107 3.0570
H -0.0871 2.0512 -0.0858
H 0.5224 -0.3522 -1.5731
N -0.9898 0.9810 -3.1712
O -3.5521 -1.5775 3.0739
H 3.1291 -1.1254 1.8367
H 0.9245 3.3427 -2.0067
F 2.3908 2.2397 3.5589
C 0.1244 1.5678 -1.0447
C 0.0460 -0.4262 0.4399
C 2.8708 1.4225 2.6344
H -3.8990 -2.4138 3.3919
C 1.6012 -2.4025 0.0671
C -2.0876 -0.6896 -0.9991
H -3.2288 0.9976 -1.6860
H 0.7823 -3.0542 -0.2366
H 2.0276 -1.9404 -0.8230
H 1.5608 1.8290 -2.6322
O 1.9563 0.4892 2.3792
H -3.0584 -1.1873 -0.9706
F 4.0233 0.9108 3.0884
H -0.1155 0.3775 1.1631
H -2.3495 0.0277 1.8668
F 3.1828 2.1565 1.5570
C 1.1264 -1.3481 1.0665
C -1.3175 -1.1510 0.2484
H -1.4073 2.4187 -4.5372
H -0.1656 -2.7482 2.1217
H -0.1000 1.4943 -4.8713
H -1.5016 2.6245 -1.9594
H -1.1602 -2.2255 0.1383
H -1.8623 0.5535 -3.4612

C[C@@H]1N[C@@H](C(F)(F)F)C[C@@](N)(/C=N\c2csnn2)[C@@H]1[N+](=O)[O-], C10H13F3N6O2S:

Frequencies (harmonic, cm-1): 24, 39, 48, 59, 73, 94, 105, 129, 135, 150, 200, 214, 222, 234, 239, 273, 291, 300, 344, 362, 394, 403, 420, 441, 476, 486, 506, 522, 558, 568, 580, 587, 616, 653, 664, 702, 708, 764, 790, 805, 810, 815, 823, 858, 888, 905, 917, 927, 962, 976, 998, 1004, 1036, 1050, 1079, 1114, 1131, 1143, 1164, 1186, 1197, 1213, 1215, 1256, 1265, 1308, 1313, 1316, 1328, 1346, 1360, 1386, 1400, 1406, 1411, 1422, 1434, 1457, 1484, 1498, 1499, 1509, 1526, 1600, 1677, 1704, 3023, 3042, 3067, 3074, 3086, 3101, 3108, 3147, 3161, 3270, 3476, 3530, 3576
Zero-point energy: 676.8 kJ/mol
Entropy at 298.15 K (vibrations below 60 cm^-1 counted as 60): 608.0 J/(mol K)
Rotational constants (GHz): 0.319, 0.218, 0.146

35
C10H13F3N6O2S
O 2.8126 -1.5877 1.1089
C 0.7523 0.0712 0.2442
N 1.8917 2.3516 0.4825
H -2.4790 -2.0469 0.5495
H 0.8243 -3.6245 0.3197
H 0.0854 -2.6732 -0.9675
F -2.9611 0.9289 -1.7459
C -0.0885 -3.1148 0.0087
C 1.3386 2.9581 -0.6423
C -0.6452 0.6548 -0.0270
H -1.0039 1.1828 0.8580
N 1.3380 2.3741 -1.8810
N -1.7532 -1.3664 0.7358
N 1.2600 -0.5078 -0.9958
H -0.6737 -2.5841 1.9891
C -1.6335 -0.4453 -0.3813
H -0.8724 -3.8686 -0.0650
O 1.7086 -2.3383 2.8105
C -2.9979 0.1501 -0.6594
C 0.8467 4.2423 -0.6470
S 0.3785 4.6090 -2.2181
H 2.2436 0.8402 1.7136
F -3.4616 0.8915 0.3471
C -0.5102 -2.0723 1.0408
H 0.7729 4.9154 0.1887
H -1.3203 -0.9199 -1.3179
N 1.7968 -1.6884 1.7832
C 1.6754 1.1460 0.8363
C 0.5361 -0.9878 1.3400
F -3.9007 -0.8151 -0.8898
H 2.1624 -0.9324 -0.8260
H 1.3965 0.2442 -1.6639
N 0.8653 3.1250 -2.8172
H -0.5874 1.3599 -0.8518
H 0.2028 -0.4714 2.2406